Calculated positions (Å), a relaxed molecule. Atoms in the order of the SMILES, hydrogens last

# N[C@@H](C(=O)NCCC(=O)O)C(F)(F)F

Bonds of each atom but hydrogen, with their lengths:
N1: C2 1.45, H15 1.01, H16 1.01
C2: N1 1.45, C3 1.53, C11 1.53, H17 1.09
C3: C2 1.53, O4 1.21, N5 1.35
O4: C3 1.21
N5: C3 1.35, C6 1.44, H18 1.01
C6: N5 1.44, C7 1.52, H19 1.08, H20 1.09
C7: C6 1.52, C8 1.50, H21 1.10, H22 1.09
C8: C7 1.50, O9 1.21, O10 1.35
O9: C8 1.21
O10: C8 1.35, H23 0.98
C11: C2 1.53, F12 1.32, F13 1.34, F14 1.35
F12: C11 1.32
F13: C11 1.34
F14: C11 1.35

Angles: N1–C2–C3 112°, N1–C2–C11 112°, C3–C2–C11 111°, C2–C3–O4 122°, C2–C3–N5 114°, O4–C3–N5 124°, C3–N5–C6 120°, N5–C6–C7 113°, C6–C7–C8 112°, C7–C8–O9 126°, C7–C8–O10 112°, O9–C8–O10 123°, C2–C11–F12 114°, C2–C11–F13 111°, C2–C11–F14 109°, F12–C11–F13 109°, F12–C11–F14 107°, F13–C11–F14 107°

C2 [C@@H]: H17, C3, C11 clockwise seen from N1

23
N[C@@H](C(=O)NCCC(=O)O)C(F)(F)F
N -0.04 -1.16 2.05
C 1.22 -1.10 1.34
C 1.03 -0.67 -0.12
O 1.94 -0.22 -0.78
N -0.22 -0.88 -0.59
C -0.57 -0.48 -1.93
C -0.89 1.00 -2.03
C -2.11 1.36 -1.23
O -2.77 0.59 -0.57
O -2.41 2.67 -1.33
C 2.24 -0.20 2.04
F 3.46 -0.30 1.55
F 1.86 1.08 2.00
F 2.31 -0.54 3.34
H -0.38 -0.23 2.26
H 0.06 -1.64 2.93
H 1.66 -2.10 1.32
H -0.93 -1.15 0.07
H -1.42 -1.07 -2.25
H 0.28 -0.70 -2.58
H -0.05 1.60 -1.66
H -1.06 1.31 -3.06
H -3.21 2.81 -0.79